# Enthalpies of isomers, calculated (gas phase, 298.15 K)

## C8H15NS2 (±2 kJ/mol)

isomer: ΔH relative to the lowest isomer listed (kJ/mol)
- CN(C)[C@]1(S)C[C@H]2C[C@H](S)[C@H]21: 183.6
- S[C@H]1CCCC[C@@H]2NCS[C@@H]12: 0.0
- C1CSCC[C@H]2SCN[C@H]2C1: 18.9
- C1C[C@H]2CNC[C@@H]2CSCS1: 34.1

## C6H7NO5 (±2 kJ/mol)

- NC(=O)[C@H]1C[C@H](C(=O)O)OC1=O: 0.0
- CC(=O)OC[C@](O)(C#N)C(=O)O: 114.7
- N#CCOC(=O)OCCC(=O)O: 111.5
- O=C(O)CC(=O)/C=C\C[N+](=O)[O-]: 411.2
- NC(=O)COC(=O)/C=C/C(=O)O: 70.8
- CC(=O)C(=O)CCC(=O)[N+](=O)[O-]: 436.6

## C21H29N (±1.3 kJ/mol)

- C(=C/N1CC[C@H]2[C@H](CC[C@@H]3CCCC[C@@H]32)C1)/c1ccccc1: 0.0
- C(=C\N1CC[C@H]2[C@H](CC[C@H]3CCCC[C@H]32)C1)/c1ccccc1: 8.4
- C(=C/N1CC[C@H]2[C@@H](CC[C@@H]3CCCC[C@@H]32)C1)/c1ccccc1: 9.3
- C(=C/N1CC[C@H]2[C@@H](CC[C@@H]3CCCC[C@H]32)C1)/c1ccccc1: 31.0

## C15H14N4O (±4 kJ/mol)

- O/N=C\[C@H](Cc1ccnc2ccccc12)c1cnc[nH]1: 29.9
- N#Cc1cnc2ccc(/N=C/N3CC(CO)C3)cc2c1: 36.1
- CNc1nncc2cccc(Oc3cccnc3C)c12: 0.0